**Bonds broken and formed (computed, gas phase, 298.15 K, bond dissociation enthalpies in kcal/mol, ±0.4 kcal/mol)**

CC(=O)CCl + hydrogen chloride, Cl → chloromethane, CCl + O=CCCl; broken C-C in CC(=O)CCl 84.8, Cl-H in hydrogen chloride, Cl 103.0; formed C-Cl in chloromethane, CCl 83.6, C-H in O=CCCl 89.3; ΔH 187.8 - 172.9 = 14.9 kcal/mol

CC(=O)CF + hydrogen peroxide, OO → O=C(CO)CF + water, O; broken C-H in CC(=O)CF 95.8, O-O in hydrogen peroxide, OO 50.1; formed C-O in O=C(CO)CF 88.6, H-O in water, O 118.6; ΔH 145.9 - 207.2 = -61.3 kcal/mol

acetyl chloride, CC(=O)Cl + hydrogen peroxide, OO → O=C(O)Cl + methanol, CO; broken C-C in acetyl chloride, CC(=O)Cl 87.7, O-O in hydrogen peroxide, OO 50.1; formed C-O in O=C(O)Cl 103.2, C-O in methanol, CO 91.8; ΔH 137.8 - 195.0 = -57.2 kcal/mol